**Conformers (calculated, isolated molecules, atoms numbered as in the SMILES, hydrogens last, ±0.4 kJ/mol)**

Cc1ccc(CCN)cc1:

conformer	shape	energy above the lowest (kJ/mol)
1	C4-C5-C6-C7 -98°; C5-C6-C7-N8 64°; C6-C7-N8-H20 179°	0.0
2	C4-C5-C6-C7 -88°; C5-C6-C7-N8 179°; C6-C7-N8-H20 65°	3.6
3	C4-C5-C6-C7 77°; C5-C6-C7-N8 -72°; C6-C7-N8-H20 -72°	8.1

Cc1ccc(CCS(C)(=O)=O)cc1:

conformer	shape	energy above the lowest (kJ/mol)
1	C4-C5-C6-C7 -108°; C5-C6-C7-S8 67°; C6-C7-S8-C9 -83°	0.0
2	C4-C5-C6-C7 -68°; C5-C6-C7-S8 -68°; C6-C7-S8-C9 82°	0.2
3	C4-C5-C6-C7 -89°; C5-C6-C7-S8 180°; C6-C7-S8-C9 179°	3.9
4	C4-C5-C6-C7 -86°; C5-C6-C7-S8 175°; C6-C7-S8-C9 68°	5.4
5	C4-C5-C6-C7 97°; C5-C6-C7-S8 -77°; C6-C7-S8-C9 -169°	11.7

Cc1ccc(CC[SiH3])cc1:

conformer	shape	energy above the lowest (kJ/mol)
1	C4-C5-C6-C7 -88°; C5-C6-C7-Si8 -180°	0.0
2	C4-C5-C6-C7 91°; C5-C6-C7-Si8 178°	0.1
3	C4-C5-C6-C7 -103°; C5-C6-C7-Si8 58°	0.3
4	C4-C5-C6-C7 -104°; C5-C6-C7-Si8 59°	0.3

Cc1ccc(CCc2ccc(C#N)cc2)cc1:

conformer	shape	energy above the lowest (kJ/mol)
1	C4-C5-C6-C7 -98°; C5-C6-C7-C8 61°; C6-C7-C8-C9 -93°	0.0
2	C4-C5-C6-C7 -96°; C5-C6-C7-C8 64°; C6-C7-C8-C9 -91°	0.0
3	C4-C5-C6-C7 -97°; C5-C6-C7-C8 60°; C6-C7-C8-C9 -94°	0.1
4	C4-C5-C6-C7 96°; C5-C6-C7-C8 -60°; C6-C7-C8-C9 -82°	0.1

Cc1ccc(CCc2ccc([N+](=O)[O-])cc2)cc1:

conformer	shape	energy above the lowest (kJ/mol)
1	C4-C5-C6-C7 -79°; C5-C6-C7-C8 -62°; C6-C7-C8-C9 -83°; C10-C11-N12-O13 178°	0.0
2	C4-C5-C6-C7 -79°; C5-C6-C7-C8 -61°; C6-C7-C8-C9 -80°; C10-C11-N12-O13 179°	0.1
3	C4-C5-C6-C7 -80°; C5-C6-C7-C8 -61°; C6-C7-C8-C9 92°; C10-C11-N12-O13 -178°	0.1
4	C4-C5-C6-C7 -79°; C5-C6-C7-C8 -60°; C6-C7-C8-C9 94°; C10-C11-N12-O13 179°	0.2
5	C4-C5-C6-C7 -81°; C5-C6-C7-C8 -63°; C6-C7-C8-C9 -86°; C10-C11-N12-O13 -179°	0.2

Cc1ccc(CCc2ccccc2)cc1:

conformer	shape	energy above the lowest (kJ/mol)
1	C4-C5-C6-C7 -96°; C5-C6-C7-C8 62°; C6-C7-C8-C9 84°	0.0
2	C4-C5-C6-C7 -93°; C5-C6-C7-C8 61°; C6-C7-C8-C9 79°	0.1
3	C4-C5-C6-C7 -89°; C5-C6-C7-C8 64°; C6-C7-C8-C9 -96°	0.1
4	C4-C5-C6-C7 -89°; C5-C6-C7-C8 -180°; C6-C7-C8-C9 -90°	2.6
5	C4-C5-C6-C7 85°; C5-C6-C7-C8 -180°; C6-C7-C8-C9 -89°	2.6